Conformers (calculated, isolated molecules, atoms numbered as in the SMILES, hydrogens last, from a machine-learned potential, ±0.1 kcal/mol)

C/C(=C\CCO)CCl:

conformer: shape | energy above the lowest (kcal/mol)
1: C2-C3-C4-C5 98°; C3-C4-C5-O6 -63°; C4-C5-O6-H17 59°; C1-C2-C7-Cl8 -70° | 0.00
2: C2-C3-C4-C5 -104°; C3-C4-C5-O6 63°; C4-C5-O6-H17 -53°; C1-C2-C7-Cl8 -66° | 0.50
3: C2-C3-C4-C5 85°; C3-C4-C5-O6 58°; C4-C5-O6-H17 -71°; C1-C2-C7-Cl8 -67° | 1.37
4: C2-C3-C4-C5 96°; C3-C4-C5-O6 177°; C4-C5-O6-H17 179°; C1-C2-C7-Cl8 -67° | 1.53
5: C2-C3-C4-C5 -122°; C3-C4-C5-O6 -64°; C4-C5-O6-H17 173°; C1-C2-C7-Cl8 65° | 1.60

C/C(=C/CCO)c1ccc(C)cc1:

1: C2-C3-C4-C5 -118°; C3-C4-C5-O6 60°; C4-C5-O6-H22 -56°; C1-C2-C7-C8 -125° | 0.00
2: C2-C3-C4-C5 113°; C3-C4-C5-O6 -64°; C4-C5-O6-H22 46°; C1-C2-C7-C8 -120° | 0.39
3: C2-C3-C4-C5 -113°; C3-C4-C5-O6 -175°; C4-C5-O6-H22 180°; C1-C2-C7-C8 -123° | 1.50
4: C2-C3-C4-C5 107°; C3-C4-C5-O6 176°; C4-C5-O6-H22 62°; C1-C2-C7-C8 -97° | 1.61
5: C2-C3-C4-C5 -104°; C3-C4-C5-O6 -59°; C4-C5-O6-H22 66°; C1-C2-C7-C8 -97° | 1.67

C/C(=C\CCO)c1ccc(C)cc1:

1: C2-C3-C4-C5 99°; C3-C4-C5-O6 -62°; C4-C5-O6-H22 55°; C1-C2-C7-C8 144° | 0.00
2: C2-C3-C4-C5 82°; C3-C4-C5-O6 58°; C4-C5-O6-H22 -62°; C1-C2-C7-C8 148° | 1.14
3: C2-C3-C4-C5 90°; C3-C4-C5-O6 179°; C4-C5-O6-H22 -63°; C1-C2-C7-C8 -32° | 1.57
4: C2-C3-C4-C5 -113°; C3-C4-C5-O6 -176°; C4-C5-O6-H22 180°; C1-C2-C7-C8 -35° | 1.70
5: C2-C3-C4-C5 -116°; C3-C4-C5-O6 -63°; C4-C5-O6-H22 173°; C1-C2-C7-C8 33° | 1.93